**Calculated enthalpies of isomers (isolated molecules, 298.15 K)**

**C10H18N2 (±2 kJ/mol)**

{"isomer": "CC(C)(C)c1c[nH]c(CCN)c1", "delta_h_relative_to_the_lowest_isomer_listed_kj_per_mol": 0}
{"isomer": "C1CC[C@H]2[C@H](C1)C[C@@H]1NNC[C@H]21", "delta_h_relative_to_the_lowest_isomer_listed_kj_per_mol": 73}
{"isomer": "C=C[C@H]1C[C@@H]2CCC[C@H]2[C@@H]1NN", "delta_h_relative_to_the_lowest_isomer_listed_kj_per_mol": 184}

**C5H10N2 (±1.4 kJ/mol)**

{"isomer": "C=C(C)/C=N/CN", "delta_h_relative_to_the_lowest_isomer_listed_kj_per_mol": 0}
{"isomer": "C=CC/C=N/CN", "delta_h_relative_to_the_lowest_isomer_listed_kj_per_mol": 30}
{"isomer": "C1NC[C@H]2C[C@H]2N1", "delta_h_relative_to_the_lowest_isomer_listed_kj_per_mol": 43}
{"isomer": "C=CN1C[C@H]1CN", "delta_h_relative_to_the_lowest_isomer_listed_kj_per_mol": 103}

**C13H14F3N (±3 kJ/mol)**

{"isomer": "N[C@H]1C=CCC[C@@H]1c1ccc(C(F)(F)F)cc1", "delta_h_relative_to_the_lowest_isomer_listed_kj_per_mol": 0}
{"isomer": "NC[C@H]1CCC=C1c1ccc(C(F)(F)F)cc1", "delta_h_relative_to_the_lowest_isomer_listed_kj_per_mol": 6}
{"isomer": "NC/C(=C\\c1ccc(C(F)(F)F)cc1)C1CC1", "delta_h_relative_to_the_lowest_isomer_listed_kj_per_mol": 110}
{"isomer": "NC/C=C/[C@H]1C[C@H]1c1ccc(C(F)(F)F)cc1", "delta_h_relative_to_the_lowest_isomer_listed_kj_per_mol": 113}
{"isomer": "CN(C)[C@H]1C=C(c2ccc(C(F)(F)F)cc2)C1", "delta_h_relative_to_the_lowest_isomer_listed_kj_per_mol": 143}

**C15H16N4O2 (±1.3 kJ/mol)**

{"isomer": "O=C(N[C@H]1CC[C@H]2CC[C@H]2O1)c1ncc2cccnc2n1", "delta_h_relative_to_the_lowest_isomer_listed_kj_per_mol": 0}
{"isomer": "O=C(N[C@H]1CC[C@@H]2CC[C@@H]2O1)c1ncc2cccnc2n1", "delta_h_relative_to_the_lowest_isomer_listed_kj_per_mol": 1}
{"isomer": "O=C(N[C@H]1CC[C@@H]2CC[C@H]2O1)c1ncc2cccnc2n1", "delta_h_relative_to_the_lowest_isomer_listed_kj_per_mol": 29}
{"isomer": "O=C(N[C@H]1CC[C@H]2CC[C@@H]2O1)c1ncc2cccnc2n1", "delta_h_relative_to_the_lowest_isomer_listed_kj_per_mol": 36}

**C10H21NO (±2 kJ/mol)**

{"isomer": "CC(C)CC(=O)NCC(C)(C)C", "delta_h_relative_to_the_lowest_isomer_listed_kj_per_mol": 0}
{"isomer": "CC(C)CNC(=O)CC(C)(C)C", "delta_h_relative_to_the_lowest_isomer_listed_kj_per_mol": 4}
{"isomer": "CC(=O)NC[C@H](C)CC(C)(C)C", "delta_h_relative_to_the_lowest_isomer_listed_kj_per_mol": 12}
{"isomer": "CCCN(C)C(=O)CC(C)(C)C", "delta_h_relative_to_the_lowest_isomer_listed_kj_per_mol": 45}

**C12H15NO2 (±1 kJ/mol)**

{"isomer": "Cc1ccc(COC(=O)/C=C/CN)cc1", "delta_h_relative_to_the_lowest_isomer_listed_kj_per_mol": 0}
{"isomer": "Cc1ccc(COC(=O)/C=C\\CN)cc1", "delta_h_relative_to_the_lowest_isomer_listed_kj_per_mol": 9}

**C5H6N2O5 (±0.9 kJ/mol)**

{"isomer": "NC(=O)C(=O)/C=C/[C@H](O)[N+](=O)[O-]", "delta_h_relative_to_the_lowest_isomer_listed_kj_per_mol": 0}
{"isomer": "NC(=O)C(=O)/C=C\\[C@H](O)[N+](=O)[O-]", "delta_h_relative_to_the_lowest_isomer_listed_kj_per_mol": 8}

**C6H7NO2 (±1.7 kJ/mol)**

{"isomer": "CC(=O)c1ncc(C)o1", "delta_h_relative_to_the_lowest_isomer_listed_kj_per_mol": 0}
{"isomer": "N#CCCC(=O)CC=O", "delta_h_relative_to_the_lowest_isomer_listed_kj_per_mol": 35}
{"isomer": "CCc1cc(C=O)no1", "delta_h_relative_to_the_lowest_isomer_listed_kj_per_mol": 127}
{"isomer": "C=CCC#CC[N+](=O)[O-]", "delta_h_relative_to_the_lowest_isomer_listed_kj_per_mol": 460}